Acidities of OB(O)C1CCSCC1, computed (isolated molecules, 298.15 K, machine-learned potential, ±2 kJ/mol)

ion formed: atom; deprotonation enthalpy (kJ/mol)
[O-]B(O)C1CCSCC1: O; 1468.6